Computed conformers (isolated molecules, atoms numbered as in the SMILES, hydrogens last, from a machine-learned potential, ±0.4 kJ/mol)

NC(N)c1nc([C@@](O)(B(O)O)c2nnsn2)no1:

{"conformer": "1", "shape": "H19-N1-C2-N3 70°; N1-C2-N3-H22 -72°; N1-C2-C4-N5 77°; N5-C6-C7-O8 178°; C6-C7-O8-H24 -45°; hydrogen bond O10-H···N13 2.05 Å; hydrogen bond O11-H···O8 2.14 Å", "energy_above_the_lowest_kj_per_mol": 0.0}
{"conformer": "2", "shape": "H19-N1-C2-N3 70°; N1-C2-N3-H22 -74°; N1-C2-C4-N5 86°; N5-C6-C7-O8 52°; C6-C7-O8-H24 -48°; hydrogen bond O10-H···O8 2.17 Å", "energy_above_the_lowest_kj_per_mol": 5.9}
{"conformer": "3", "shape": "H19-N1-C2-N3 177°; N1-C2-N3-H22 -176°; N1-C2-C4-N5 117°; N5-C6-C7-O8 71°; C6-C7-O8-H24 -102°; hydrogen bond O8-H···N13 2.10 Å; hydrogen bond O11-H···N17 1.95 Å", "energy_above_the_lowest_kj_per_mol": 9.9}
{"conformer": "4", "shape": "H19-N1-C2-N3 59°; N1-C2-N3-H22 69°; N1-C2-C4-N5 147°; N5-C6-C7-O8 56°; C6-C7-O8-H24 -71°", "energy_above_the_lowest_kj_per_mol": 36.2}
{"conformer": "5", "shape": "H19-N1-C2-N3 59°; N1-C2-N3-H22 69°; N1-C2-C4-N5 154°; N5-C6-C7-O8 154°; C6-C7-O8-H24 136°; hydrogen bond O8-H···O11 2.10 Å", "energy_above_the_lowest_kj_per_mol": 38.7}

O=CC[P@@H]c1ccc(F)cc1:

{"conformer": "1", "shape": "O1-C2-C3-P4 102°; C2-C3-P4-C5 -59°; C3-P4-C5-C6 83°", "energy_above_the_lowest_kj_per_mol": 0.0}
{"conformer": "2", "shape": "O1-C2-C3-P4 -93°; C2-C3-P4-C5 -51°; C3-P4-C5-C6 85°", "energy_above_the_lowest_kj_per_mol": 1.3}
{"conformer": "3", "shape": "O1-C2-C3-P4 106°; C2-C3-P4-C5 -175°; C3-P4-C5-C6 70°", "energy_above_the_lowest_kj_per_mol": 5.8}
{"conformer": "4", "shape": "O1-C2-C3-P4 -4°; C2-C3-P4-C5 78°; C3-P4-C5-C6 82°", "energy_above_the_lowest_kj_per_mol": 6.0}
{"conformer": "5", "shape": "O1-C2-C3-P4 -101°; C2-C3-P4-C5 -155°; C3-P4-C5-C6 -108°", "energy_above_the_lowest_kj_per_mol": 8.9}

19
O=CC[P@@H]c1ccc(F)cc1 conformer 1, 0.0 kJ/mol
O 1.72 1.88 -0.85
C 2.09 1.61 0.27
C 1.25 1.70 1.49
P 0.63 0.02 2.02
C -0.27 -0.50 0.52
C 0.34 -1.07 -0.60
C -0.41 -1.44 -1.71
C -1.77 -1.20 -1.69
F -2.50 -1.55 -2.76
C -2.41 -0.64 -0.60
C -1.65 -0.30 0.51
H 3.11 1.20 0.44
H 0.38 2.33 1.31
H 1.82 2.10 2.33
H 1.84 -0.68 1.75
H 1.41 -1.24 -0.61
H 0.05 -1.88 -2.58
H -3.48 -0.48 -0.63
H -2.14 0.13 1.37

19
O=CC[P@@H]c1ccc(F)cc1 conformer 2, 1.3 kJ/mol
O 3.32 -0.53 1.03
C 2.17 -0.39 1.37
C 1.25 -1.52 1.72
P 0.26 -2.10 0.25
C -0.43 -0.53 -0.36
C 0.25 0.32 -1.23
C -0.33 1.51 -1.67
C -1.60 1.83 -1.22
F -2.16 2.98 -1.64
C -2.31 1.02 -0.36
C -1.72 -0.17 0.06
H 1.72 0.62 1.40
H 0.54 -1.23 2.49
H 1.84 -2.37 2.06
H 1.35 -2.17 -0.65
H 1.24 0.07 -1.57
H 0.18 2.18 -2.35
H -3.30 1.31 -0.04
H -2.27 -0.83 0.71

19
O=CC[P@@H]c1ccc(F)cc1 conformer 3, 5.8 kJ/mol
O -0.17 -4.30 -1.32
C 0.65 -3.41 -1.34
C 0.32 -1.97 -1.14
P 0.87 -1.45 0.57
C 0.22 0.25 0.59
C -1.14 0.54 0.65
C -1.59 1.86 0.66
C -0.66 2.87 0.60
F -1.09 4.14 0.61
C 0.70 2.63 0.53
C 1.13 1.31 0.53
H 1.72 -3.64 -1.47
H -0.75 -1.80 -1.29
H 0.90 -1.36 -1.84
H -0.20 -2.06 1.25
H -1.87 -0.26 0.70
H -2.64 2.10 0.72
H 1.39 3.46 0.49
H 2.19 1.10 0.50

19
O=CC[P@@H]c1ccc(F)cc1 conformer 4, 6.0 kJ/mol
O 0.26 -1.25 -2.64
C -0.81 -0.71 -2.73
C -1.81 -0.65 -1.61
P -1.26 -1.62 -0.13
C -0.06 -0.45 0.59
C -0.44 0.62 1.40
C 0.51 1.49 1.94
C 1.84 1.27 1.65
F 2.76 2.10 2.16
C 2.26 0.22 0.85
C 1.30 -0.64 0.33
H -1.11 -0.20 -3.66
H -2.01 0.40 -1.38
H -2.76 -1.06 -1.98
H -2.35 -1.23 0.68
H -1.49 0.79 1.62
H 0.23 2.32 2.57
H 3.31 0.08 0.66
H 1.61 -1.47 -0.30

C[Si](C)(C)/C=N/C(=O)Cc1ccc([N+](=O)[O-])cc1:

{"conformer": "1", "shape": "C1-Si2-C5-N6 -107°; C5-N6-C7-O8 68°; N6-C7-C9-C10 62°; C7-C9-C10-C11 80°; C12-C13-N14-O15 -179°", "energy_above_the_lowest_kj_per_mol": 0.0}
{"conformer": "2", "shape": "C1-Si2-C5-N6 141°; C5-N6-C7-O8 75°; N6-C7-C9-C10 68°; C7-C9-C10-C11 76°; C12-C13-N14-O15 -180°", "energy_above_the_lowest_kj_per_mol": 0.4}
{"conformer": "3", "shape": "C1-Si2-C5-N6 103°; C5-N6-C7-O8 51°; N6-C7-C9-C10 52°; C7-C9-C10-C11 90°; C12-C13-N14-O15 0°", "energy_above_the_lowest_kj_per_mol": 1.0}
{"conformer": "4", "shape": "C1-Si2-C5-N6 96°; C5-N6-C7-O8 56°; N6-C7-C9-C10 54°; C7-C9-C10-C11 87°; C12-C13-N14-O15 1°", "energy_above_the_lowest_kj_per_mol": 1.0}

C[Si](C)(C)/C=N\C(=O)Cc1ccc([N+](=O)[O-])cc1:

{"conformer": "1", "shape": "C1-Si2-C5-N6 36°; C5-N6-C7-O8 55°; N6-C7-C9-C10 78°; C7-C9-C10-C11 100°; C12-C13-N14-O15 1°", "energy_above_the_lowest_kj_per_mol": 0.0}
{"conformer": "2", "shape": "C1-Si2-C5-N6 -9°; C5-N6-C7-O8 74°; N6-C7-C9-C10 57°; C7-C9-C10-C11 97°; C12-C13-N14-O15 178°", "energy_above_the_lowest_kj_per_mol": 1.2}
{"conformer": "3", "shape": "C1-Si2-C5-N6 38°; C5-N6-C7-O8 66°; N6-C7-C9-C10 168°; C7-C9-C10-C11 68°; C12-C13-N14-O15 -178°", "energy_above_the_lowest_kj_per_mol": 2.3}
{"conformer": "4", "shape": "C1-Si2-C5-N6 154°; C5-N6-C7-O8 61°; N6-C7-C9-C10 143°; C7-C9-C10-C11 -115°; C12-C13-N14-O15 1°", "energy_above_the_lowest_kj_per_mol": 2.6}

NC(=O)c1nncc2ccnnc12:

{"conformer": "1", "shape": "H14-N1-C2-O3 -11°; N1-C2-C4-N5 -38°", "energy_above_the_lowest_kj_per_mol": 0.0}
{"conformer": "2", "shape": "H14-N1-C2-O3 0°; N1-C2-C4-N5 180°; hydrogen bond N1-H···N12 1.94 Å", "energy_above_the_lowest_kj_per_mol": 3.0}

18
NC(=O)c1nncc2ccnnc12 conformer 1, 0.0 kJ/mol
N -3.34 -0.56 0.60
C -2.16 -0.18 1.13
O -2.01 0.35 2.21
C -0.97 -0.50 0.25
N -1.05 -1.63 -0.40
N 0.00 -2.10 -1.14
C 1.10 -1.40 -1.18
C 1.26 -0.14 -0.55
C 2.40 0.67 -0.63
C 2.33 1.89 -0.00
N 1.21 2.34 0.63
N 0.15 1.60 0.73
C 0.18 0.35 0.18
H -4.13 -0.55 1.22
H -3.32 -1.24 -0.14
H 1.91 -1.83 -1.76
H 3.29 0.36 -1.16
H 3.15 2.58 -0.00

18
NC(=O)c1nncc2ccnnc12 conformer 2, 3.0 kJ/mol
N 2.01 2.19 -0.25
C 1.43 1.72 -1.37
O 1.67 2.13 -2.48
C 0.40 0.60 -1.17
N -0.13 0.20 -2.30
N -1.07 -0.80 -2.33
C -1.44 -1.37 -1.23
C -0.93 -1.01 0.05
C -1.31 -1.60 1.26
C -0.72 -1.11 2.40
N 0.20 -0.11 2.39
N 0.56 0.44 1.27
C 0.02 0.01 0.09
H 2.69 2.93 -0.37
H 1.78 1.83 0.66
H -2.18 -2.16 -1.32
H -2.04 -2.39 1.30
H -0.95 -1.50 3.38

O=C(O)C[C@@H]1COC(=O)[C@@H]1c1ccccc1:

{"conformer": "1", "shape": "O1-C2-O3-H17 0°; O1-C2-C4-C5 3°; C2-C4-C5-C6 -175°; C8-C10-C11-C12 147°", "energy_above_the_lowest_kj_per_mol": 0.0}
{"conformer": "2", "shape": "O1-C2-O3-H17 0°; O1-C2-C4-C5 -4°; C2-C4-C5-C6 -71°; C8-C10-C11-C12 160°", "energy_above_the_lowest_kj_per_mol": 1.1}
{"conformer": "3", "shape": "O1-C2-O3-H17 0°; O1-C2-C4-C5 2°; C2-C4-C5-C6 -65°; C8-C10-C11-C12 150°", "energy_above_the_lowest_kj_per_mol": 3.6}
{"conformer": "4", "shape": "O1-C2-O3-H17 -1°; O1-C2-C4-C5 32°; C2-C4-C5-C6 -165°; C8-C10-C11-C12 -26°", "energy_above_the_lowest_kj_per_mol": 5.2}